Computed enthalpies of isomers (isolated molecules, 298.15 K):

C5H8N2OS (±1.7 kJ/mol)

{"isomer": "CS/C=C/C=N/C(N)=O", "delta_h_relative_to_the_lowest_isomer_listed_kj_per_mol": 37}
{"isomer": "Cc1nsc(CCO)n1", "delta_h_relative_to_the_lowest_isomer_listed_kj_per_mol": 0}
{"isomer": "CS[C@H](CCC#N)N=O", "delta_h_relative_to_the_lowest_isomer_listed_kj_per_mol": 261}
{"isomer": "N#CCOC(=S)CCN", "delta_h_relative_to_the_lowest_isomer_listed_kj_per_mol": 117}
{"isomer": "CO[C@H](C)c1cnsn1", "delta_h_relative_to_the_lowest_isomer_listed_kj_per_mol": 78}
{"isomer": "N#CCSC(=O)CCN", "delta_h_relative_to_the_lowest_isomer_listed_kj_per_mol": 49}
{"isomer": "N#CCCC(=S)OCN", "delta_h_relative_to_the_lowest_isomer_listed_kj_per_mol": 69}
{"isomer": "COc1[nH]ncc1SC", "delta_h_relative_to_the_lowest_isomer_listed_kj_per_mol": 139}
{"isomer": "COc1c[nH]c(SC)n1", "delta_h_relative_to_the_lowest_isomer_listed_kj_per_mol": 76}
{"isomer": "CN(CS)C(=O)CC#N", "delta_h_relative_to_the_lowest_isomer_listed_kj_per_mol": 38}
{"isomer": "CN(C)c1cc(S)no1", "delta_h_relative_to_the_lowest_isomer_listed_kj_per_mol": 191}
{"isomer": "CS[C@H]1CCON1C#N", "delta_h_relative_to_the_lowest_isomer_listed_kj_per_mol": 274}

C13H18N2O2S3 (±4 kJ/mol)

{"isomer": "O=S(=O)(Nc1ccncc1)[C@H]1CSC[C@H]2CCCS[C@@H]21", "delta_h_relative_to_the_lowest_isomer_listed_kj_per_mol": 0}
{"isomer": "O=S(=O)(C1CCCCC1)[C@H]1CCSc2ccnnc2S1", "delta_h_relative_to_the_lowest_isomer_listed_kj_per_mol": 135}

C13H15NO (±1 kJ/mol)

{"isomer": "C=CC[C@H]1NC(=O)[C@H]1Cc1ccccc1", "delta_h_relative_to_the_lowest_isomer_listed_kj_per_mol": 7}
{"isomer": "C=CC[C@H]1NC(=O)[C@@H]1Cc1ccccc1", "delta_h_relative_to_the_lowest_isomer_listed_kj_per_mol": 0}

C14H22N4O4S2 (±1.4 kJ/mol)

{"isomer": "Cc1cc(/C=N/O)ccc1O[C@]1(S(N)(=O)=O)CCCC[C@@H](NN)S1", "delta_h_relative_to_the_lowest_isomer_listed_kj_per_mol": 0}
{"isomer": "Cc1cc(/C=N\\O)ccc1O[C@]1(S(N)(=O)=O)CCCC[C@H](NN)S1", "delta_h_relative_to_the_lowest_isomer_listed_kj_per_mol": 18}
{"isomer": "Cc1cc(/C=N\\O)ccc1O[C@]1(S(N)(=O)=O)CCCC[C@@H](NN)S1", "delta_h_relative_to_the_lowest_isomer_listed_kj_per_mol": 21}
{"isomer": "Cc1cc(/C=N/O)ccc1O[C@]1(S(N)(=O)=O)CCCC[C@H](NN)S1", "delta_h_relative_to_the_lowest_isomer_listed_kj_per_mol": 2}